Calculated conformers (isolated molecules, atoms numbered as in the SMILES, hydrogens last, ±0.004 eV)

C=C(C)C[C@H](CO)c1ccc(F)cc1

conformer: shape, relative energy (eV)
1: C1-C2-C4-C5 121°; C2-C4-C5-C6 -60°; C4-C5-C6-O7 177°; C5-C6-O7-H25 58°; C4-C5-C8-C9 -123°, 0.000
2: C1-C2-C4-C5 -127°; C2-C4-C5-C6 178°; C4-C5-C6-O7 -64°; C5-C6-O7-H25 -67°; C4-C5-C8-C9 42°, 0.003
3: C1-C2-C4-C5 9°; C2-C4-C5-C6 -173°; C4-C5-C6-O7 176°; C5-C6-O7-H25 58°; C4-C5-C8-C9 46°, 0.025
4: C1-C2-C4-C5 -120°; C2-C4-C5-C6 -180°; C4-C5-C6-O7 60°; C5-C6-O7-H25 178°; C4-C5-C8-C9 -126°, 0.029
5: C1-C2-C4-C5 6°; C2-C4-C5-C6 -173°; C4-C5-C6-O7 -63°; C5-C6-O7-H25 -63°; C4-C5-C8-C9 32°, 0.031

C[C@H](Br)[Si@](C)(CF)C(F)(F)c1[nH]cnc1O

1: C1-C2-Si4-C5 55°; C2-Si4-C6-F7 62°; C2-Si4-C8-F9 -93°; Si4-C8-C11-N12 -139°; N14-C15-O16-H28 -1°, 0.000
2: C1-C2-Si4-C5 -169°; C2-Si4-C6-F7 -164°; C2-Si4-C8-F9 -160°; Si4-C8-C11-N12 71°; N14-C15-O16-H28 2°, 0.010
3: C1-C2-Si4-C5 -180°; C2-Si4-C6-F7 166°; C2-Si4-C8-F9 68°; Si4-C8-C11-N12 173°; N14-C15-O16-H28 1°, 0.023
4: C1-C2-Si4-C5 -168°; C2-Si4-C6-F7 -157°; C2-Si4-C8-F9 -40°; Si4-C8-C11-N12 -92°; N14-C15-O16-H28 -2°, 0.038

O=C(CCCl)[N+](=O)[O-]

1: O1-C2-C3-C4 0°; C2-C3-C4-Cl5 180°; O1-C2-N6-O7 -180°, 0.000
2: O1-C2-C3-C4 -13°; C2-C3-C4-Cl5 -71°; O1-C2-N6-O7 -168°, 0.003
3: O1-C2-C3-C4 -120°; C2-C3-C4-Cl5 56°; O1-C2-N6-O7 19°, 0.018
4: O1-C2-C3-C4 -95°; C2-C3-C4-Cl5 177°; O1-C2-N6-O7 165°, 0.053

CSCN(C)C(=O)CC#N

1: C1-S2-C3-N4 -63°; S2-C3-N4-C5 -65°; C3-N4-C6-O7 7°; N4-C6-C8-C9 66°, 0.000
2: C1-S2-C3-N4 -68°; S2-C3-N4-C5 -66°; C3-N4-C6-O7 2°; N4-C6-C8-C9 -67°, 0.027
3: C1-S2-C3-N4 -63°; S2-C3-N4-C5 -62°; C3-N4-C6-O7 -167°; N4-C6-C8-C9 59°, 0.060
4: C1-S2-C3-N4 -61°; S2-C3-N4-C5 -53°; C3-N4-C6-O7 -174°; N4-C6-C8-C9 -75°, 0.066
5: C1-S2-C3-N4 -68°; S2-C3-N4-C5 -65°; C3-N4-C6-O7 5°; N4-C6-C8-C9 178°, 0.087

C=CCC1=C[C@H](Cl)C1

1: C1-C2-C3-C4 117°; C2-C3-C4-C5 123°, 0.000
2: C1-C2-C3-C4 -112°; C2-C3-C4-C5 -114°, 0.001
3: C1-C2-C3-C4 -15°; C2-C3-C4-C5 112°, 0.007
4: C1-C2-C3-C4 14°; C2-C3-C4-C5 -109°, 0.014

C=C[C@](O)(CCC)OC

1: C1-C2-C3-O4 6°; C2-C3-O4-H13 -176°; C2-C3-C5-C6 61°; C3-C5-C6-C7 177°; C2-C3-O8-C9 -58°, 0.000
2: C1-C2-C3-O4 8°; C2-C3-O4-H13 -174°; C2-C3-C5-C6 -180°; C3-C5-C6-C7 179°; C2-C3-O8-C9 -60°, 0.009
3: C1-C2-C3-O4 25°; C2-C3-O4-H13 51°; C2-C3-C5-C6 -61°; C3-C5-C6-C7 -178°; C2-C3-O8-C9 178°, 0.010
4: C1-C2-C3-O4 12°; C2-C3-O4-H13 -172°; C2-C3-C5-C6 -60°; C3-C5-C6-C7 -176°; C2-C3-O8-C9 -59°, 0.012
5: C1-C2-C3-O4 -147°; C2-C3-O4-H13 -170°; C2-C3-C5-C6 -68°; C3-C5-C6-C7 -179°; C2-C3-O8-C9 -68°, 0.039